Enthalpies of homolysis (computed, isolated molecules, 298.15 K, some bonds left out, machine-learned potential, ±2 kJ/mol):

FC(F)(F)c1cccnc1Cc1ccccc1:

bond: radicals formed | enthalpy of homolysis (kJ/mol)
C-H: FC(F)(F)c1cccnc1[CH]c1ccccc1 + [H] | 345.5
C-C: FC(F)(F)c1[c]nccc1 + [CH2]c1ccccc1 | 364.8
C-C: [CH2]c1ncccc1C(F)(F)F + [c]1ccccc1 | 383.7
C-H: FC(F)(F)c1cc[c]nc1Cc1ccccc1 + [H] | 449.9
C-C: F[C](F)F + [c]1cccnc1Cc1ccccc1 | 454.2
C-H: FC(F)(F)c1cccnc1Cc1c[c]ccc1 + [H] | 470.9
C-H: FC(F)(F)c1cccnc1Cc1cc[c]cc1 + [H] | 472.1
C-H: FC(F)(F)c1cccnc1Cc1[c]cccc1 + [H] | 472.3
C-H: FC(F)(F)c1[c]ccnc1Cc1ccccc1 + [H] | 474.0
C-H: FC(F)(F)c1c[c]cnc1Cc1ccccc1 + [H] | 477.6
C-F: [F] + F[C](F)c1cccnc1Cc1ccccc1 | 499.6

CC(=O)Nc1c[nH]c2cc(C(N)=O)ccc12:

C-N: C[C]=O + [NH]c1c[nH]c2cc(C(N)=O)ccc12 | 333.4
N-H: CC(=O)NC1=C[N]c2cc(C(N)=O)ccc21 + [H] | 363.0
N-H: CC(=O)[N]c1c[nH]c2cc(C(N)=O)ccc12 + [H] | 373.1
C-C: [CH3] + NC(=O)c1ccc2c(N[C]=O)c[nH]c2c1 | 373.4
C-N: CC(=O)Nc1c[nH]c2cc([C]=O)ccc12 + [NH2] | 407.5
C-H: [CH2]C(=O)Nc1c[nH]c2cc(C(N)=O)ccc12 + [H] | 407.9
C-C: CC(=O)Nc1c[nH]c2c[c]ccc12 + N[C]=O | 426.1
N-H: CC(=O)Nc1c[nH]c2cc(C([NH])=O)ccc12 + [H] | 459.5
C-H: CC(=O)Nc1c[nH]c2cc(C(N)=O)[c]cc12 + [H] | 465.7
C-H: CC(=O)Nc1c[nH]c2[c]c(C(N)=O)ccc12 + [H] | 470.4
C-H: CC(=O)Nc1c[nH]c2cc(C(N)=O)c[c]c12 + [H] | 471.1
C-N: CC([NH])=O + NC(=O)c1ccc2[c]c[nH]c2c1 | 486.1
C-H: CC(=O)Nc1[c][nH]c2cc(C(N)=O)ccc12 + [H] | 489.4

Cc1cscc1S(C)(=O)=O:

C-S: Cc1cscc1[S](=O)=O + [CH3] | 302.2
C-S: Cc1[c]csc1 + C[S](=O)=O | 358.1
C-H: [CH2]c1cscc1S(C)(=O)=O + [H] | 379.5
C-H: [CH2]S(=O)(=O)c1cscc1C + [H] | 435.6
C-C: [CH3] + CS(=O)(=O)c1[c]csc1 | 453.7
C-H: Cc1[c]scc1S(C)(=O)=O + [H] | 493.6
C-H: Cc1cs[c]c1S(C)(=O)=O + [H] | 501.6

NC(=O)c1csc(C(=O)O)n1:

C-C: NC(=O)c1cs[c]n1 + O=[C]O | 431.8
C-N: [NH2] + O=[C]c1csc(C(=O)O)n1 | 432.1
C-C: N[C]=O + O=C(O)c1n[c]cs1 | 441.0
C-O: NC(=O)c1csc([C]=O)n1 + [OH] | 456.6
O-H: NC(=O)c1csc(C([O])=O)n1 + [H] | 467.1
N-H: [NH]C(=O)c1csc(C(=O)O)n1 + [H] | 482.6
C-H: NC(=O)c1[c]sc(C(=O)O)n1 + [H] | 506.0

O=C=CC=CC1CCC1:

C-H: O=C=CC=C[C]1CCC1 + [H] | 345.2
C-H: O=C=[C]C=CC1CCC1 + [H] | 395.1
C-H: O=C=CC=CC1C[CH]C1 + [H] | 419.8
C-H: O=C=CC=CC1[CH]CC1 + [H] | 420.9
C-C: [CH]=CC=C=O + [CH]1CCC1 | 432.4
C-H: O=C=C[C]=CC1CCC1 + [H] | 443.6
C-C: [CH]=C=O + [CH]=CC1CCC1 | 449.2
C-H: O=C=CC=[C]C1CCC1 + [H] | 457.9

C=CC1CCCC1C=O:

C-C: C=CC1[CH]CCC1 + [CH]=O | 338.1
C-H: C=C[C]1CCCC1C=O + [H] | 341.6
C-H: C=CC1CCC[C]1C=O + [H] | 363.4
C-H: C=CC1CCCC1[C]=O + [H] | 375.0
C-H: C=CC1C[CH]CC1C=O + [H] | 405.4
C-H: C=CC1CC[CH]C1C=O + [H] | 405.6
C-C: [CH]=C + O=CC1[CH]CCC1 | 408.7
C-H: C=CC1[CH]CCC1C=O + [H] | 412.4
C-H: C=[C]C1CCCC1C=O + [H] | 452.4
C-H: [CH]=CC1CCCC1C=O + [H] | 465.8

CC(=O)NCNC(=O)OCC(C)C:

C-C: [CH2]OC(=O)NCNC(C)=O + C[CH]C | 370.4
C-C: C[CH]COC(=O)NCNC(C)=O + [CH3] | 373.6
C-C: [CH3] + CC(C)COC(=O)NCN[C]=O | 373.9
C-O: CC(=O)NCNC([O])=O + [CH2]C(C)C | 381.1
C-H: CC(=O)N[CH]NC(=O)OCC(C)C + [H] | 391.8
C-N: CC([NH])=O + [CH2]NC(=O)OCC(C)C | 392.6
C-N: [CH2]NC(C)=O + CC(C)COC([NH])=O | 393.3
C-H: C[C](C)COC(=O)NCNC(C)=O + [H] | 406.5
C-H: [CH2]C(=O)NCNC(=O)OCC(C)C + [H] | 411.4
C-N: C[C]=O + CC(C)COC(=O)NC[NH] | 415.0
C-O: CC(=O)NCN[C]=O + CC(C)C[O] | 419.7
C-H: CC(=O)NCNC(=O)O[CH]C(C)C + [H] | 423.2
C-H: [CH2]C(C)COC(=O)NCNC(C)=O + [H] | 426.1
C-N: CC(=O)NC[NH] + CC(C)CO[C]=O | 434.9
N-H: CC(=O)NC[N]C(=O)OCC(C)C + [H] | 465.2

CC(C)(C)CNCS:

C-S: [CH2]NCC(C)(C)C + [SH] | 289.1
C-N: CC(C)(C)C[NH] + [CH2]S | 324.7
C-C: C[C](C)C + [CH2]NCS | 333.6
C-N: [CH2]C(C)(C)C + [NH]CS | 353.4
S-H: CC(C)(C)CNC[S] + [H] | 364.6
C-C: [CH3] + C[C](C)CNCS | 364.7
C-H: CC(C)(C)CN[CH]S + [H] | 375.6
C-H: CC(C)(C)[CH]NCS + [H] | 393.0
N-H: CC(C)(C)C[N]CS + [H] | 396.2
C-H: [CH2]C(C)(C)CNCS + [H] | 426.0